Proton affinities, computed (gas phase, 298.15 K, ±0.017 eV)

**COC=CP**

| ion formed | atom | proton affinity (eV) |
| --- | --- | --- |
| COC=C[PH3+] | P | 9.233 |
| C[OH+]C=CP | O | 7.886 |

**CN=C([SiH3])Cc1ccc(F)cc1**

| ion formed | atom | proton affinity (eV) |
| --- | --- | --- |
| C[NH+]=C([SiH3])Cc1ccc(F)cc1 | N | 10.000 |

**CN=CCBr**

| ion formed | atom | proton affinity (eV) |
| --- | --- | --- |
| C[NH+]=CCBr | N | 9.495 |